Reaction thermochemistry (calculated, gas phase, 298.15 K, from a machine-learned potential, ±0.03 eV):

reaction: ΔH (eV); Gibbs energy of reaction (eV); log10 K
O=C(O)c1cccc(CCBr)c1 + Cl = O=C(O)c1cccc(CCCl)c1 + Br: 0.094; 0.091; -1.5